Enthalpies of isomers, calculated (isolated molecules, 298.15 K):

C8H13ClO2 (±0.9 kJ/mol)

{"isomer": "O=C(O)[C@H]1CC[C@@H](CCl)CC1", "enthalpy_above_the_lowest_of_these_kj_per_mol": 6.5}
{"isomer": "O=C(O)[C@H]1CC[C@H](CCl)CC1", "enthalpy_above_the_lowest_of_these_kj_per_mol": 0.0}

C12H16FN (±1 kJ/mol)

{"isomer": "CC/C=C/N(C)Cc1ccc(F)cc1", "enthalpy_above_the_lowest_of_these_kj_per_mol": 0.0}
{"isomer": "CC/C=C\\N(C)Cc1ccc(F)cc1", "enthalpy_above_the_lowest_of_these_kj_per_mol": 14.4}

C10H16N2O2S (±1 kJ/mol)

{"isomer": "C=C[C@@]1(N)[C@H](C#N)CCC[C@H]1S(C)(=O)=O", "enthalpy_above_the_lowest_of_these_kj_per_mol": 3.9}
{"isomer": "C=C[C@@]1(N)[C@@H](C#N)CCC[C@@H]1S(C)(=O)=O", "enthalpy_above_the_lowest_of_these_kj_per_mol": 4.1}
{"isomer": "C=C[C@]1(N)[C@H](C#N)CCC[C@@H]1S(C)(=O)=O", "enthalpy_above_the_lowest_of_these_kj_per_mol": 2.6}
{"isomer": "C=C[C@@]1(N)[C@H](C#N)CCC[C@@H]1S(C)(=O)=O", "enthalpy_above_the_lowest_of_these_kj_per_mol": 0.0}

C11H10N8O3 (±4 kJ/mol)

{"isomer": "CC(=O)Nc1[nH]cc2nc(NC(=O)Nc3nnon3)ccc12", "enthalpy_above_the_lowest_of_these_kj_per_mol": 0.0}
{"isomer": "Cc1nnc([C@@](C)(/C=C/[N+](=O)[O-])c2nnon2)c2[nH]cnc12", "enthalpy_above_the_lowest_of_these_kj_per_mol": 482.8}
{"isomer": "C=Cc1ncnc(C#N)c1N(COCO)C(=O)c1nnn[nH]1", "enthalpy_above_the_lowest_of_these_kj_per_mol": 126.6}

C17H27N3O3 (±1.4 kJ/mol)

{"isomer": "CCO[C@@H]1C[C@@H](NN)[C@]2(C(=O)c3cocn3)CCC[C@@]12C(C)C", "enthalpy_above_the_lowest_of_these_kj_per_mol": 71.0}
{"isomer": "CCO[C@@H]1C[C@@H](NN)[C@]2(C(=O)c3cocn3)CCC[C@]12C(C)C", "enthalpy_above_the_lowest_of_these_kj_per_mol": 0.0}
{"isomer": "CCO[C@@H]1C[C@H](NN)[C@@]2(C(=O)c3cocn3)CCC[C@@]12C(C)C", "enthalpy_above_the_lowest_of_these_kj_per_mol": 8.1}
{"isomer": "CCO[C@@H]1C[C@H](NN)[C@@]2(C(=O)c3cocn3)CCC[C@]12C(C)C", "enthalpy_above_the_lowest_of_these_kj_per_mol": 80.8}

C5H6N2O2 (±1.7 kJ/mol)

{"isomer": "N#C[C@@H]1C(=O)N[C@@H]1CO", "enthalpy_above_the_lowest_of_these_kj_per_mol": 31.8}
{"isomer": "CO[C@@H]1NC(=O)[C@H]1C#N", "enthalpy_above_the_lowest_of_these_kj_per_mol": 60.3}
{"isomer": "N#CC[C@@H]1C(=O)N[C@@H]1O", "enthalpy_above_the_lowest_of_these_kj_per_mol": 0.0}

C13H17ClN4O2S2 (±4 kJ/mol)

{"isomer": "CC[C@@H](Cc1cc(S(C)(=O)=O)n[nH]1)c1cc(Cl)c(SC)nn1", "enthalpy_above_the_lowest_of_these_kj_per_mol": 158.0}
{"isomer": "CC(C)(C)[C@@](O)(CO)c1nc(NCCl)nc2c1S[C@H](C#N)S2", "enthalpy_above_the_lowest_of_these_kj_per_mol": 0.0}
{"isomer": "O=S(=O)(Nc1ccc(Cl)nc1)[C@@H]1N[C@H]2CCN[C@]23CC[C@@H]3S1", "enthalpy_above_the_lowest_of_these_kj_per_mol": 138.6}

C18H26N4O (±1.4 kJ/mol)

{"isomer": "Cc1ccccc1[C@@H](C)n1nncc1NC[C@H]1CCCCOC1", "enthalpy_above_the_lowest_of_these_kj_per_mol": 0.0}
{"isomer": "Cc1ccccc1[C@@H](C)n1nncc1NC[C@@H]1CCCCOC1", "enthalpy_above_the_lowest_of_these_kj_per_mol": 1.6}